Geometry (computed, isolated molecules, Å, at the energy minimum)

CNc1cc(C(C)=O)nc(C)c1/C=N\O, C10H13N3O2:

Rotational constants (GHz): 0.929, 0.429, 0.308

28
CNc1cc(C(C)=O)nc(C)c1/C=N\O
C 0.215 0.673 -0.802
C -0.780 0.371 1.361
H 1.051 3.330 -2.610
C 0.675 2.905 -1.684
H 0.760 -3.386 -0.095
N 0.616 1.467 -1.837
N -0.750 -0.965 1.288
H -0.393 2.283 0.532
O 2.662 -0.410 -2.239
C 0.699 -1.461 -2.094
H 1.325 3.216 -0.863
C -0.248 -1.500 0.173
C -0.239 -3.001 0.109
C -0.323 1.219 0.371
H 3.434 -0.515 -2.799
H -0.970 -0.599 4.012
N 1.781 -1.370 -2.771
H -0.320 3.309 -1.508
H -2.200 0.594 4.523
H -0.899 -3.366 -0.679
H 1.337 1.065 -2.412
O -1.433 2.174 2.738
C 0.257 -0.737 -0.890
C -1.805 0.021 3.691
C -1.352 0.968 2.618
H -2.557 -0.659 3.296
H 0.044 -2.230 -2.487
H -0.587 -3.393 1.060

CNc1cc(/C(CCC(F)F)=N/c2ncc(O)nn2)nc(CN)n1, C13H16F2N8O:

Rotational constants (GHz): 0.354, 0.135, 0.110

40
CNc1cc(/C(CCC(F)F)=N/c2ncc(O)nn2)nc(CN)n1
C 0.139 -0.324 -0.545
C 2.360 -4.098 0.043
H -2.310 -0.765 0.566
N -1.367 1.551 -0.319
C -0.122 1.089 -0.125
C 0.542 3.161 0.800
H 2.602 -4.803 0.826
C 0.884 1.849 0.436
C 2.814 3.684 1.590
H -0.465 -2.315 1.368
C 2.461 -4.455 -1.313
H 1.085 4.933 1.547
F -2.268 -3.058 1.751
H -1.559 -0.426 -1.797
H 1.867 1.432 0.577
N 1.427 4.008 1.363
H 2.880 -5.745 -2.596
H 2.915 2.820 2.247
C -2.971 3.372 -0.168
N 1.313 -0.775 -0.316
O 2.874 -5.691 -1.632
H -0.636 -1.928 -1.722
N -4.065 2.418 -0.145
C 1.669 -2.080 -0.665
C -1.358 -2.638 0.833
H 3.338 3.472 0.656
H -2.959 3.864 -1.143
N -0.701 3.636 0.614
H -4.163 2.036 0.787
C -1.587 2.809 0.068
H 3.293 4.532 2.068
H -2.851 -2.044 -0.522
C -1.012 -1.093 -1.136
N 1.749 -2.384 -1.950
F -1.011 -3.733 0.092
H -3.831 1.635 -0.742
H -3.147 4.152 0.569
N 2.171 -3.615 -2.277
N 1.975 -2.889 0.372
C -1.975 -1.594 -0.056

CNc1cc([C@H](F)CO)c([C@H](CN)N(C)C)nc1[Si](C)(C)C, C15H29FN4OSi:

Rotational constants (GHz): 0.335, 0.208, 0.154

51
CNc1cc([C@H](F)CO)c([C@H](CN)N(C)C)nc1[Si](C)(C)C
C 0.676 0.806 -3.768
N 0.100 -2.833 -1.529
F 2.937 -0.552 2.668
C 0.053 1.270 -0.850
H 1.871 0.946 3.448
H -1.385 3.253 -4.106
H -1.295 -4.079 2.459
C 0.401 2.232 0.115
C 0.346 4.545 0.935
H 0.465 -4.063 2.291
H -2.013 -0.567 -2.421
O -0.487 -0.776 3.711
H -0.345 4.308 1.750
H 0.455 -3.348 -2.324
N 0.291 3.585 -0.145
H -1.826 -1.080 0.484
H 1.214 2.472 2.095
H -0.558 -4.496 0.902
C 1.680 0.023 2.899
H 0.095 5.525 0.539
C 0.665 -0.488 0.577
N 0.196 -0.043 -0.592
C 0.708 -1.988 0.764
H 0.949 -0.213 -3.492
C 1.133 -2.748 -0.501
H -1.791 3.684 -2.457
C -1.793 -2.132 0.756
H 1.394 -3.766 -0.206
H -0.130 3.887 -3.052
H -2.603 -2.328 1.460
H 2.061 -2.272 -0.845
C -2.188 0.468 -2.716
C 1.057 0.411 1.580
H -2.577 0.472 -3.736
C -1.010 3.243 -3.081
H -2.960 0.874 -2.060
H 1.353 4.603 1.347
H 0.311 0.795 -4.797
C 0.902 -0.949 3.794
H -1.940 -2.732 -0.142
H -0.736 -1.309 2.928
N -0.531 -2.434 1.435
Si -0.619 1.472 -2.603
H 1.207 -0.781 4.826
H 1.508 -2.193 1.478
H 1.580 1.415 -3.736
C -0.474 -3.846 1.781
C 0.914 1.769 1.330
H -0.111 -1.892 -1.836
H 1.197 -1.966 3.526
H -0.348 3.816 -0.884

CNc1cc(C(N)=O)c(Cl)cc1C(=O)CC(=O)OC, C12H13ClN2O4:

Rotational constants (GHz): 0.434, 0.249, 0.179

32
CNc1cc(C(N)=O)c(Cl)cc1C(=O)CC(=O)OC
C 0.569 0.488 0.484
C 2.448 -2.042 0.787
H -4.159 -1.287 0.895
H -2.095 2.127 -0.877
C 2.402 -3.369 -1.130
C 2.038 0.440 0.519
O 2.736 1.251 -0.075
H -0.751 2.892 -2.634
H 3.789 -0.462 1.258
C -1.557 -0.430 1.229
C 2.720 -0.657 1.324
C -3.756 0.641 0.281
H 0.618 3.967 -2.338
O -4.230 1.707 -0.071
H 2.415 -0.637 2.367
H 2.598 -3.239 -2.187
C -0.177 -0.422 1.243
H 0.321 -1.147 1.870
H 3.061 -4.119 -0.702
C -2.258 0.496 0.438
H 1.539 2.341 -0.992
N -4.520 -0.459 0.461
O 2.098 -2.984 1.449
O 2.655 -2.089 -0.534
H 1.369 -3.660 -0.959
H -5.514 -0.327 0.398
C -0.121 1.446 -0.308
C -0.137 3.353 -1.858
N 0.534 2.362 -1.052
H -0.776 3.999 -1.254
Cl -2.332 -1.592 2.270
C -1.528 1.413 -0.300

CNc1cc(C(N)=O)ccc1Cl, C8H9ClN2O:

Rotational constants (GHz): 1.369, 0.519, 0.381

21
CNc1cc(C(N)=O)ccc1Cl
H -0.780 3.045 -0.529
C -0.339 -1.478 1.682
C 0.520 -1.435 -2.015
H -0.032 -3.007 0.219
H 0.982 3.093 -0.364
C 0.042 3.156 0.184
H 0.221 -2.922 -3.344
C -0.043 0.829 0.942
H -0.554 -2.164 2.488
Cl -0.697 0.439 3.540
H -0.454 2.431 2.091
C 0.229 0.339 -0.339
N 0.128 -2.694 -2.370
H 0.464 1.011 -1.151
N 0.001 2.167 1.236
C -0.063 -1.943 0.401
C -0.335 -0.120 1.940
H -0.591 -3.160 -1.850
C 0.216 -1.025 -0.609
O 1.101 -0.700 -2.791
H -0.017 4.141 0.637